**Bond lengths and angles (computed, isolated molecules, atoms numbered as in the SMILES, hydrogens last)**

COc1ccc([C@@H](C#N)Cc2ccccc2)cc1

{"bond": "C1-O2", "length_angstrom": 1.415}
{"bond": "O2-C3", "length_angstrom": 1.358}
{"bond": "C3:C4", "length_angstrom": 1.397}
{"bond": "C4:C5", "length_angstrom": 1.383}
{"bond": "C5:C6", "length_angstrom": 1.397}
{"bond": "C6-C7", "length_angstrom": 1.512}
{"bond": "C7-C8", "length_angstrom": 1.467}
{"bond": "C8#N9", "length_angstrom": 1.157}
{"bond": "C7-C10", "length_angstrom": 1.553}
{"bond": "C10-C11", "length_angstrom": 1.503}
{"bond": "C11:C12", "length_angstrom": 1.395}
{"bond": "C12:C13", "length_angstrom": 1.391}
{"bond": "C13:C14", "length_angstrom": 1.391}
{"bond": "C14:C15", "length_angstrom": 1.391}
{"bond": "C15:C16", "length_angstrom": 1.390}
{"bond": "C6:C17", "length_angstrom": 1.387}
{"bond": "C17:C18", "length_angstrom": 1.394}
{"bond": "C18:C3", "length_angstrom": 1.391}
{"bond": "C16:C11", "length_angstrom": 1.395}
{"bond": "C1-H19", "length_angstrom": 1.091}
{"bond": "C1-H20", "length_angstrom": 1.091}
{"bond": "C1-H21", "length_angstrom": 1.085}
{"bond": "C4-H22", "length_angstrom": 1.080}
{"bond": "C5-H23", "length_angstrom": 1.083}
{"bond": "C7-H24", "length_angstrom": 1.092}
{"bond": "C10-H25", "length_angstrom": 1.090}
{"bond": "C10-H26", "length_angstrom": 1.090}
{"bond": "C12-H27", "length_angstrom": 1.082}
{"bond": "C13-H28", "length_angstrom": 1.081}
{"bond": "C14-H29", "length_angstrom": 1.081}
{"bond": "C15-H30", "length_angstrom": 1.081}
{"bond": "C16-H31", "length_angstrom": 1.083}
{"bond": "C17-H32", "length_angstrom": 1.082}
{"bond": "C18-H33", "length_angstrom": 1.079}

{"angle": "C1-O2-C3", "value_degrees": 116.9}
{"angle": "O2-C3-C4", "value_degrees": 115.7}
{"angle": "O2-C3-C18", "value_degrees": 124.5}
{"angle": "C4-C3-C18", "value_degrees": 119.8}
{"angle": "C3-C4-C5", "value_degrees": 119.9}
{"angle": "C4-C5-C6", "value_degrees": 121.0}
{"angle": "C5-C6-C7", "value_degrees": 119.1}
{"angle": "C5-C6-C17", "value_degrees": 118.6}
{"angle": "C7-C6-C17", "value_degrees": 122.1}
{"angle": "C6-C7-C8", "value_degrees": 111.9}
{"angle": "C6-C7-C10", "value_degrees": 112.0}
{"angle": "C8-C7-C10", "value_degrees": 110.0}
{"angle": "C7-C8-N9", "value_degrees": 178.4}
{"angle": "C7-C10-C11", "value_degrees": 113.1}

CC[C@@H]1CC(=O)NC1=O

{"bond": "C1-C2", "length_angstrom": 1.521}
{"bond": "C2-C3", "length_angstrom": 1.523}
{"bond": "C3-C4", "length_angstrom": 1.533}
{"bond": "C4-C5", "length_angstrom": 1.516}
{"bond": "C5=O6", "length_angstrom": 1.204}
{"bond": "C5-N7", "length_angstrom": 1.385}
{"bond": "N7-C8", "length_angstrom": 1.384}
{"bond": "C8=O9", "length_angstrom": 1.205}
{"bond": "C8-C3", "length_angstrom": 1.522}
{"bond": "C1-H10", "length_angstrom": 1.090}
{"bond": "C1-H11", "length_angstrom": 1.090}
{"bond": "C1-H12", "length_angstrom": 1.088}
{"bond": "C2-H13", "length_angstrom": 1.090}
{"bond": "C2-H14", "length_angstrom": 1.093}
{"bond": "C3-H15", "length_angstrom": 1.093}
{"bond": "C4-H16", "length_angstrom": 1.091}
{"bond": "C4-H17", "length_angstrom": 1.087}
{"bond": "N7-H18", "length_angstrom": 1.007}

{"angle": "C1-C2-C3", "value_degrees": 112.1}
{"angle": "C2-C3-C4", "value_degrees": 115.4}
{"angle": "C2-C3-C8", "value_degrees": 111.4}
{"angle": "C4-C3-C8", "value_degrees": 104.4}
{"angle": "C3-C4-C5", "value_degrees": 105.7}
{"angle": "C4-C5-O6", "value_degrees": 128.0}
{"angle": "C4-C5-N7", "value_degrees": 107.0}
{"angle": "O6-C5-N7", "value_degrees": 125.0}
{"angle": "C5-N7-C8", "value_degrees": 114.6}
{"angle": "N7-C8-O9", "value_degrees": 125.0}
{"angle": "N7-C8-C3", "value_degrees": 107.7}
{"angle": "O9-C8-C3", "value_degrees": 127.3}

CS(=O)(=O)C(F)(F)C1CC1

{"bond": "C1-S2", "length_angstrom": 1.762}
{"bond": "S2=O3", "length_angstrom": 1.430}
{"bond": "S2=O4", "length_angstrom": 1.430}
{"bond": "S2-C5", "length_angstrom": 1.836}
{"bond": "C5-F6", "length_angstrom": 1.353}
{"bond": "C5-F7", "length_angstrom": 1.356}
{"bond": "C5-C8", "length_angstrom": 1.484}
{"bond": "C8-C9", "length_angstrom": 1.502}
{"bond": "C9-C10", "length_angstrom": 1.497}
{"bond": "C10-C8", "length_angstrom": 1.505}
{"bond": "C1-H11", "length_angstrom": 1.088}
{"bond": "C1-H12", "length_angstrom": 1.085}
{"bond": "C1-H13", "length_angstrom": 1.086}
{"bond": "C8-H14", "length_angstrom": 1.079}
{"bond": "C9-H15", "length_angstrom": 1.078}
{"bond": "C9-H16", "length_angstrom": 1.078}
{"bond": "C10-H17", "length_angstrom": 1.079}
{"bond": "C10-H18", "length_angstrom": 1.078}

{"angle": "C1-S2-O3", "value_degrees": 109.4}
{"angle": "C1-S2-O4", "value_degrees": 109.1}
{"angle": "C1-S2-C5", "value_degrees": 102.5}
{"angle": "O3-S2-O4", "value_degrees": 121.0}
{"angle": "O3-S2-C5", "value_degrees": 106.2}
{"angle": "O4-S2-C5", "value_degrees": 107.0}
{"angle": "S2-C5-F6", "value_degrees": 107.3}
{"angle": "S2-C5-F7", "value_degrees": 107.0}
{"angle": "S2-C5-C8", "value_degrees": 111.1}
{"angle": "F6-C5-F7", "value_degrees": 106.9}
{"angle": "F6-C5-C8", "value_degrees": 112.6}
{"angle": "F7-C5-C8", "value_degrees": 111.8}
{"angle": "C5-C8-C9", "value_degrees": 118.9}
{"angle": "C5-C8-C10", "value_degrees": 118.7}

FC(F)(F)[C@@H]1CCCNC[C@H]2CCCCCC[C@H]21

{"bond": "F1-C2", "length_angstrom": 1.340}
{"bond": "C2-F3", "length_angstrom": 1.347}
{"bond": "C2-F4", "length_angstrom": 1.342}
{"bond": "C2-C5", "length_angstrom": 1.516}
{"bond": "C5-C6", "length_angstrom": 1.553}
{"bond": "C6-C7", "length_angstrom": 1.532}
{"bond": "C7-C8", "length_angstrom": 1.527}
{"bond": "C8-N9", "length_angstrom": 1.454}
{"bond": "N9-C10", "length_angstrom": 1.457}
{"bond": "C10-C11", "length_angstrom": 1.530}
{"bond": "C11-C12", "length_angstrom": 1.539}
{"bond": "C12-C13", "length_angstrom": 1.529}
{"bond": "C13-C14", "length_angstrom": 1.531}
{"bond": "C14-C15", "length_angstrom": 1.535}
{"bond": "C15-C16", "length_angstrom": 1.541}
{"bond": "C16-C17", "length_angstrom": 1.531}
{"bond": "C17-C18", "length_angstrom": 1.534}
{"bond": "C18-C5", "length_angstrom": 1.562}
{"bond": "C18-C11", "length_angstrom": 1.541}
{"bond": "C5-H19", "length_angstrom": 1.094}
{"bond": "C6-H20", "length_angstrom": 1.090}
{"bond": "C6-H21", "length_angstrom": 1.088}
{"bond": "C7-H22", "length_angstrom": 1.091}
{"bond": "C7-H23", "length_angstrom": 1.092}
{"bond": "C8-H24", "length_angstrom": 1.100}
{"bond": "C8-H25", "length_angstrom": 1.091}
{"bond": "N9-H26", "length_angstrom": 1.008}
{"bond": "C10-H27", "length_angstrom": 1.095}
{"bond": "C10-H28", "length_angstrom": 1.091}
{"bond": "C11-H29", "length_angstrom": 1.090}
{"bond": "C12-H30", "length_angstrom": 1.093}
{"bond": "C12-H31", "length_angstrom": 1.094}
{"bond": "C13-H32", "length_angstrom": 1.095}
{"bond": "C13-H33", "length_angstrom": 1.093}
{"bond": "C14-H34", "length_angstrom": 1.093}
{"bond": "C14-H35", "length_angstrom": 1.092}
{"bond": "C15-H36", "length_angstrom": 1.091}
{"bond": "C15-H37", "length_angstrom": 1.091}
{"bond": "C16-H38", "length_angstrom": 1.094}
{"bond": "C16-H39", "length_angstrom": 1.092}
{"bond": "C17-H40", "length_angstrom": 1.088}
{"bond": "C17-H41", "length_angstrom": 1.089}
{"bond": "C18-H42", "length_angstrom": 1.091}

{"angle": "F1-C2-F3", "value_degrees": 105.5}
{"angle": "F1-C2-F4", "value_degrees": 107.4}
{"angle": "F1-C2-C5", "value_degrees": 113.2}
{"angle": "F3-C2-F4", "value_degrees": 106.3}
{"angle": "F3-C2-C5", "value_degrees": 110.6}
{"angle": "F4-C2-C5", "value_degrees": 113.2}
{"angle": "C2-C5-C6", "value_degrees": 107.4}
{"angle": "C2-C5-C18", "value_degrees": 116.0}
{"angle": "C6-C5-C18", "value_degrees": 113.4}
{"angle": "C5-C6-C7", "value_degrees": 115.6}
{"angle": "C6-C7-C8", "value_degrees": 115.0}
{"angle": "C7-C8-N9", "value_degrees": 112.1}
{"angle": "C8-N9-C10", "value_degrees": 115.5}
{"angle": "N9-C10-C11", "value_degrees": 111.7}

COC(=O)C#COC[C@@]12CCN[C@@H]1CCS2

{"bond": "C1-O2", "length_angstrom": 1.433}
{"bond": "O2-C3", "length_angstrom": 1.342}
{"bond": "C3=O4", "length_angstrom": 1.205}
{"bond": "C3-C5", "length_angstrom": 1.439}
{"bond": "C5#C6", "length_angstrom": 1.206}
{"bond": "C6-O7", "length_angstrom": 1.291}
{"bond": "O7-C8", "length_angstrom": 1.460}
{"bond": "C8-C9", "length_angstrom": 1.512}
{"bond": "C9-C10", "length_angstrom": 1.528}
{"bond": "C10-C11", "length_angstrom": 1.524}
{"bond": "C11-N12", "length_angstrom": 1.473}
{"bond": "N12-C13", "length_angstrom": 1.474}
{"bond": "C13-C14", "length_angstrom": 1.522}
{"bond": "C14-C15", "length_angstrom": 1.518}
{"bond": "C15-S16", "length_angstrom": 1.819}
{"bond": "C13-C9", "length_angstrom": 1.549}
{"bond": "S16-C9", "length_angstrom": 1.836}
{"bond": "C1-H17", "length_angstrom": 1.084}
{"bond": "C1-H18", "length_angstrom": 1.087}
{"bond": "C1-H19", "length_angstrom": 1.087}
{"bond": "C8-H20", "length_angstrom": 1.090}
{"bond": "C8-H21", "length_angstrom": 1.089}
{"bond": "C10-H22", "length_angstrom": 1.089}
{"bond": "C10-H23", "length_angstrom": 1.092}
{"bond": "C11-H24", "length_angstrom": 1.088}
{"bond": "C11-H25", "length_angstrom": 1.091}
{"bond": "N12-H26", "length_angstrom": 1.009}
{"bond": "C13-H27", "length_angstrom": 1.092}
{"bond": "C14-H28", "length_angstrom": 1.092}
{"bond": "C14-H29", "length_angstrom": 1.089}
{"bond": "C15-H30", "length_angstrom": 1.087}
{"bond": "C15-H31", "length_angstrom": 1.088}

{"angle": "C1-O2-C3", "value_degrees": 113.8}
{"angle": "O2-C3-O4", "value_degrees": 124.1}
{"angle": "O2-C3-C5", "value_degrees": 111.4}
{"angle": "O4-C3-C5", "value_degrees": 124.6}
{"angle": "C3-C5-C6", "value_degrees": 177.5}
{"angle": "C5-C6-O7", "value_degrees": 179.3}
{"angle": "C6-O7-C8", "value_degrees": 113.6}
{"angle": "O7-C8-C9", "value_degrees": 108.1}
{"angle": "C8-C9-C10", "value_degrees": 115.1}
{"angle": "C8-C9-C13", "value_degrees": 113.6}
{"angle": "C8-C9-S16", "value_degrees": 106.3}
{"angle": "C10-C9-C13", "value_degrees": 104.0}
{"angle": "C10-C9-S16", "value_degrees": 111.4}
{"angle": "C13-C9-S16", "value_degrees": 106.2}

COC(=O)C#COC[C@@]12CCN[C@H]1CCS2

{"bond": "C1-O2", "length_angstrom": 1.433}
{"bond": "O2-C3", "length_angstrom": 1.341}
{"bond": "C3=O4", "length_angstrom": 1.205}
{"bond": "C3-C5", "length_angstrom": 1.439}
{"bond": "C5#C6", "length_angstrom": 1.206}
{"bond": "C6-O7", "length_angstrom": 1.292}
{"bond": "O7-C8", "length_angstrom": 1.467}
{"bond": "C8-C9", "length_angstrom": 1.520}
{"bond": "C9-C10", "length_angstrom": 1.526}
{"bond": "C10-C11", "length_angstrom": 1.569}
{"bond": "C11-N12", "length_angstrom": 1.485}
{"bond": "N12-C13", "length_angstrom": 1.449}
{"bond": "C13-C14", "length_angstrom": 1.508}
{"bond": "C14-C15", "length_angstrom": 1.544}
{"bond": "C15-S16", "length_angstrom": 1.858}
{"bond": "C13-C9", "length_angstrom": 1.533}
{"bond": "S16-C9", "length_angstrom": 1.811}
{"bond": "C1-H17", "length_angstrom": 1.087}
{"bond": "C1-H18", "length_angstrom": 1.087}
{"bond": "C1-H19", "length_angstrom": 1.083}
{"bond": "C8-H20", "length_angstrom": 1.089}
{"bond": "C8-H21", "length_angstrom": 1.089}
{"bond": "C10-H22", "length_angstrom": 1.088}
{"bond": "C10-H23", "length_angstrom": 1.089}
{"bond": "C11-H24", "length_angstrom": 1.089}
{"bond": "C11-H25", "length_angstrom": 1.087}
{"bond": "N12-H26", "length_angstrom": 1.012}
{"bond": "C13-H27", "length_angstrom": 1.097}
{"bond": "C14-H28", "length_angstrom": 1.090}
{"bond": "C14-H29", "length_angstrom": 1.088}
{"bond": "C15-H30", "length_angstrom": 1.086}
{"bond": "C15-H31", "length_angstrom": 1.087}

{"angle": "C1-O2-C3", "value_degrees": 113.9}
{"angle": "O2-C3-O4", "value_degrees": 124.2}
{"angle": "O2-C3-C5", "value_degrees": 111.3}
{"angle": "O4-C3-C5", "value_degrees": 124.5}
{"angle": "C3-C5-C6", "value_degrees": 177.5}
{"angle": "C5-C6-O7", "value_degrees": 179.7}
{"angle": "C6-O7-C8", "value_degrees": 113.2}
{"angle": "O7-C8-C9", "value_degrees": 110.5}
{"angle": "C8-C9-C10", "value_degrees": 111.9}
{"angle": "C8-C9-C13", "value_degrees": 116.4}
{"angle": "C8-C9-S16", "value_degrees": 104.8}
{"angle": "C10-C9-C13", "value_degrees": 99.8}
{"angle": "C10-C9-S16", "value_degrees": 122.3}
{"angle": "C13-C9-S16", "value_degrees": 101.9}